## Bonds broken and formed (calculated, gas phase, 298.15 K, bond dissociation enthalpies in kJ/mol, ±2 kJ/mol)

CC(=O)OCC(=O)OO[N+](=O)[O-] + O → CC(=O)O + O=C(CO)OO[N+](=O)[O-]: ΔH 7.8 kJ/mol
  broken: C-O in CC(=O)OCC(=O)OO[N+](=O)[O-] 426.8, O-H in O 496.4
  formed: C-O in CC(=O)O 457.5, O-H in O=C(CO)OO[N+](=O)[O-] 457.9